# Geometry (computed, gas phase, Å, at the energy minimum)

## C=CCCN(C=O)CSC, C7H13NOS

23
C=CCCN(C=O)CSC C7H13NOS
C 2.05 -0.38 -2.42
C 1.70 0.73 -1.77
C 0.30 1.27 -1.73
C -0.33 1.20 -0.34
N -0.49 -0.17 0.11
C -1.57 -0.88 -0.31
O -2.42 -0.45 -1.07
C 0.46 -0.75 1.03
S 0.41 -0.03 2.70
C -1.26 -0.50 3.16
H 3.07 -0.74 -2.41
H 1.33 -0.94 -3.00
H 2.45 1.27 -1.20
H -0.33 0.73 -2.43
H 0.31 2.32 -2.04
H 0.28 1.72 0.40
H -1.31 1.66 -0.36
H -1.60 -1.90 0.11
H 1.47 -0.60 0.68
H 0.27 -1.82 1.10
H -1.99 -0.07 2.46
H -1.37 -1.58 3.18
H -1.45 -0.10 4.15

Rotational constants (GHz): 1.529, 0.732, 0.582

## C=CC/C=C/C=C/[Si](C)(C)C, C10H18Si

29
C=CC/C=C/C=C/[Si](C)(C)C C10H18Si
C -5.03 2.98 0.02
C -3.73 2.89 -0.23
C -2.67 2.74 0.81
C -1.93 1.44 0.67
C -0.62 1.33 0.39
C 0.06 0.06 0.23
C 1.37 -0.07 -0.05
Si 2.25 -1.69 -0.27
C 1.03 -3.09 -0.06
C 3.61 -1.84 0.99
C 2.99 -1.75 -1.98
H -5.41 2.96 1.04
H -5.76 3.07 -0.77
H -3.39 2.90 -1.26
H -3.14 2.79 1.80
H -1.96 3.56 0.74
H -2.52 0.53 0.77
H -0.03 2.23 0.28
H -0.56 -0.82 0.33
H 1.94 0.86 -0.15
H 0.57 -3.07 0.93
H 1.53 -4.05 -0.18
H 0.23 -3.04 -0.80
H 4.31 -1.01 0.92
H 3.21 -1.85 2.01
H 4.18 -2.76 0.85
H 3.54 -2.69 -2.14
H 3.69 -0.93 -2.14
H 2.22 -1.69 -2.75

Rotational constants (GHz): 2.459, 0.259, 0.256

## C=CC/C=C/C=C\[Si](C)(C)C, C10H18Si

29
C=CC/C=C/C=C\[Si](C)(C)C C10H18Si
C -0.16 -0.63 -3.80
C -0.80 0.35 -3.16
C -2.23 0.28 -2.73
C -2.44 0.32 -1.24
C -1.46 0.20 -0.33
C -1.71 0.24 1.10
C -0.75 0.13 2.05
Si 1.09 -0.06 1.79
C 1.78 1.41 0.87
C 1.87 -0.14 3.49
C 1.49 -1.63 0.86
H -0.67 -1.55 -4.07
H 0.88 -0.53 -4.09
H -0.26 1.25 -2.90
H -2.78 1.12 -3.17
H -2.69 -0.62 -3.14
H -3.46 0.44 -0.90
H -0.44 0.07 -0.67
H -2.75 0.35 1.39
H -1.11 0.17 3.08
H 1.38 1.48 -0.14
H 1.54 2.34 1.39
H 2.87 1.34 0.79
H 1.66 0.76 4.06
H 1.49 -0.99 4.05
H 2.95 -0.24 3.41
H 1.07 -2.50 1.37
H 1.08 -1.61 -0.15
H 2.57 -1.77 0.78

Rotational constants (GHz): 1.501, 0.456, 0.398

## C=CC/C=C\C=C\[Si](C)(C)C, C10H18Si

29
C=CC/C=C\C=C\[Si](C)(C)C C10H18Si
C -2.85 -2.39 -1.29
C -3.51 -1.27 -1.02
C -3.38 -0.45 0.24
C -2.61 -1.13 1.33
C -1.29 -1.00 1.56
C -0.38 -0.19 0.77
C 0.94 -0.09 1.02
Si 2.13 0.91 -0.01
C 3.45 -0.21 -0.69
C 1.20 1.73 -1.41
C 2.93 2.22 1.07
H -2.14 -2.81 -0.59
H -3.00 -2.91 -2.22
H -4.21 -0.88 -1.76
H -2.93 0.51 -0.02
H -4.38 -0.22 0.60
H -3.17 -1.79 1.98
H -0.85 -1.54 2.39
H -0.80 0.33 -0.09
H 1.32 -0.64 1.88
H 3.03 -0.97 -1.35
H 4.19 0.35 -1.26
H 3.98 -0.73 0.11
H 0.42 2.39 -1.04
H 0.73 0.99 -2.06
H 1.88 2.33 -2.02
H 3.65 2.80 0.50
H 2.18 2.90 1.47
H 3.46 1.76 1.91

Rotational constants (GHz): 1.663, 0.380, 0.361

## CSc1cc([N+](=O)[O-])cs1, C5H5NO2S2

15
CSc1cc([N+](=O)[O-])cs1 C5H5NO2S2
C -1.41 -2.63 0.79
S -1.20 -2.04 -0.91
C -0.59 -0.43 -0.60
C 0.71 -0.01 -0.59
C 0.80 1.37 -0.31
N 2.06 2.08 -0.23
O 2.02 3.28 0.02
O 3.08 1.43 -0.43
C -0.40 1.99 -0.12
S -1.67 0.88 -0.29
H -2.11 -2.00 1.33
H -1.81 -3.64 0.71
H -0.45 -2.66 1.30
H 1.56 -0.65 -0.77
H -0.56 3.04 0.10

Rotational constants (GHz): 2.176, 0.564, 0.479